# Computed isomers of C12H20N2O4S2 (gas phase, 298.15 K, machine-learned potential, ±0.9 kcal/mol)

isomer: enthalpy above the lowest of these (kcal/mol)
CC(=O)NCC(=O)[C@@H]1N[C@]2(S(C)(=O)=O)CCCC[C@@H]2S1: 0.0
CC(C)[C@@H]1CCS[C@@H](NS(=O)(=O)c2ocnc2O)CC1: 26.7